Isomers of C12H12N2O4, calculated (isolated molecules, 298.15 K, from a machine-learned potential, ±0.3 kcal/mol)

isomer: ΔH relative to the lowest isomer listed (kcal/mol)
O=[N+]([O-])c1ccc([C@H]2CCC=C[C@@H]2[N+](=O)[O-])cc1: 0.0
O=[N+]([O-])c1ccc([C@H]2CCC=C[C@H]2[N+](=O)[O-])cc1: 1.0